**Computed deprotonation enthalpies of Oc1cncnn1 (gas phase, 298.15 K, ±1.8 kJ/mol)**

ion formed: atom | deprotonation enthalpy (kJ/mol)
[O-]c1cncnn1: O | 1396.4